# Deprotonation enthalpies, computed (isolated molecules, 298.15 K, machine-learned potential, ±2 kJ/mol)

## O=S(=O)(NCCO)c1cccc(CO)c1

ion formed	atom	deprotonation enthalpy (kJ/mol)
O=S(=O)([N-]CCO)c1cccc(CO)c1	N	1400.6
O=S(=O)(NCCO)c1cccc(C[O-])c1	O	1498.2

## CC1CCC(S(C)(=O)=O)CC1

ion formed	atom	deprotonation enthalpy (kJ/mol)
[CH2-]S(=O)(=O)C1CCC(C)CC1	C	1530.7
CC1CC[C-](S(C)(=O)=O)CC1	C	1543.0

## CSc1c(C(=O)Nc2ncc(F)c(F)n2)ccc2ncccc12

ion formed	atom	deprotonation enthalpy (kJ/mol)
CSc1c(C(=O)[N-]c2ncc(F)c(F)n2)ccc2ncccc12	N	1398.2

## CN(C)c1cc(O)no1

ion formed	atom	deprotonation enthalpy (kJ/mol)
CN(C)c1cc([O-])no1	O	1453.4